## Geometry (calculated, gas phase, Å, at the energy minimum)

23
C6H15NSi
H -0.1028 -2.2853 -2.4038
H 1.9084 1.1717 -2.5254
H 0.3692 -1.4280 1.3804
H -1.8416 -1.3639 2.3379
C 1.0513 0.3727 0.3735
N 0.3140 -1.4684 -1.9788
H -0.3286 1.2745 2.6815
H -0.3744 1.4805 -3.2582
H 1.4200 1.3573 0.6757
H -1.5265 -0.5427 -1.7821
H -1.0311 -1.3520 -0.3057
H -2.4344 0.1741 3.1726
C 0.6443 -0.4020 1.6327
C -0.4856 0.2467 2.3679
H 1.5158 -0.4646 2.2896
H -0.8789 1.1254 -0.1804
H 0.6253 2.9981 -1.6922
H 1.9034 -0.1307 -0.0912
H 1.0855 -1.7990 -1.4139
Si 0.5521 1.5788 -2.1121
C -0.6637 -0.7593 -1.1512
C -1.6491 -0.3422 2.6400
C -0.0725 0.5584 -0.6568
SMILES: C=CCC[C@@H]([SiH3])CN

24
C8H12O4
H 3.8947 -2.5817 -1.0291
H 2.4287 -3.0697 -1.9072
H -2.8222 4.1266 1.3598
O 0.4316 -2.5102 0.5344
C -1.1128 -0.0571 -0.0463
C 0.3999 -0.1816 -0.0849
O -1.2561 2.2376 -0.7979
H -1.5770 4.2652 -1.0651
H -2.5909 1.4848 2.0844
H 0.8100 0.5050 -0.8289
H 0.5949 -2.0844 1.3850
H -1.5032 -0.6899 0.7489
C -1.5649 1.3371 0.1803
C -2.2351 1.9534 1.1843
H -1.5156 -0.4269 -0.9919
C 0.8453 -1.5934 -0.4351
H 1.8522 0.1276 1.1507
C -1.7431 3.4436 -0.3942
H 0.4145 -1.9339 -1.3815
H 2.6386 -3.5361 -0.2050
C -2.3527 3.3318 0.8085
O 2.2437 -1.5263 -0.5395
O 0.8924 0.1332 1.2099
C 2.8271 -2.7547 -0.9394
SMILES: CO[C@@H](O)[C@H](O)Cc1ccco1

23
C11H9FN2
C -1.1252 -0.4783 0.7942
N -1.8869 -1.9134 -2.6190
H 1.3036 -1.5876 0.3241
C 0.3595 1.3619 1.6838
C -1.8200 -0.7821 -3.2838
H 1.6999 2.8793 2.3956
C 1.3891 -0.6095 0.7810
H 3.5309 -0.6417 0.7903
C 1.6172 1.9017 1.9424
H 3.7386 1.5996 1.8204
C -1.3364 0.5136 -1.5320
C 0.2330 0.1040 1.1016
C 2.6443 -0.0763 1.0401
H -1.2123 -1.4706 1.2403
H -1.1085 1.4995 -1.1446
H -0.5300 1.9230 1.9409
H -1.8960 0.1425 1.2534
H -1.7135 -2.7186 -0.7327
C -1.3812 -0.5918 -0.6854
C -1.6634 -1.8001 -1.3054
F -2.0452 -0.8726 -4.5832
N -1.5589 0.4336 -2.8432
C 2.7615 1.1837 1.6211
SMILES: Fc1ncc(Cc2ccccc2)cn1

23
C9H12O2
H 0.5659 -0.0095 -3.2490
C 0.8076 -0.7791 -0.5691
C 0.6906 -1.6431 -1.7822
C -0.0030 0.4751 1.3757
C -1.7404 2.8884 3.4658
H -1.6537 -0.1204 2.5345
H -2.0028 1.2087 1.4589
O -0.6599 -2.0623 -1.9129
C 1.1393 -0.8968 -3.0068
H -2.5511 3.1527 2.7991
H 2.7324 -2.1712 -3.5276
C -0.2186 -0.4003 0.1937
C -1.2529 0.8274 2.1562
C -1.0162 1.7885 3.2729
C 2.1592 -1.2855 -3.7694
H 2.4529 -0.7277 -4.6464
H -0.7333 -2.5446 -2.7388
H 1.8047 -0.4381 -0.3149
H -1.5415 3.5531 4.2935
O 1.0973 0.8684 1.7035
H 1.3473 -2.5112 -1.6457
H -1.2236 -0.7271 -0.0352
H -0.2001 1.5547 3.9441
SMILES: C=CCC(=O)/C=C/[C@@H](O)C=C

30
C10H17BO2
H 0.1717 3.9306 1.8768
O -1.9289 -5.6698 -1.8669
H -1.9469 -3.8675 -3.4032
H 2.5572 3.2796 1.2829
H 0.9476 1.5995 -1.6664
C -0.7098 -2.6532 0.0761
H -1.8540 -6.2577 -1.1161
C -0.2523 -2.1862 1.3673
H -0.0867 0.0167 -0.2976
H -0.7520 -1.9416 -0.7404
C -1.0885 -3.9227 -0.1752
H -0.0005 4.6543 0.2749
H 2.3426 4.0054 -0.3129
C 0.2174 0.1847 0.7269
O -1.6423 -3.4655 -2.5876
C 0.7637 2.6268 0.2396
H -0.7087 2.0635 -1.2557
C 0.1539 -0.9294 1.6525
H 2.8767 2.3248 -0.1683
C 2.2256 3.0856 0.2620
C 0.3356 2.3723 -1.2006
C -0.1123 3.7296 0.8431
H -0.2400 -2.9211 2.1640
H 0.4716 -0.7170 2.6674
C 0.6426 1.4007 1.1018
B -1.5693 -4.3794 -1.5782
H -1.0409 -4.6298 0.6504
H 0.4471 3.2867 -1.7839
H -1.1630 3.4404 0.8286
H 0.9428 1.5398 2.1388
SMILES: CC(C)(C)/C=C/C=C\C=C\B(O)O